Geometry, computed (gas phase, Å, at the energy minimum):

35
C13H19FO2
O 0.33 1.62 -4.01
C -2.11 0.47 -1.09
C 1.21 0.39 -0.52
H -0.04 -0.10 -2.93
H -0.53 1.98 -3.76
O -1.37 -2.60 2.53
C -1.15 -1.96 1.31
C 0.80 -0.61 2.25
C 0.92 1.36 -1.66
H -0.14 -1.21 -1.02
C 1.72 1.13 0.72
H -3.37 0.84 -2.94
H 1.02 -1.30 3.07
C -1.33 0.17 0.10
H 1.64 0.24 -3.35
H 2.83 -0.51 1.54
H 0.95 -2.21 0.84
H 2.60 1.72 0.44
H -1.16 1.10 0.65
C -2.78 0.66 -2.08
H 0.03 1.96 -1.41
H -3.07 -1.05 0.71
C -2.08 -0.76 1.07
H 2.02 -0.27 -0.84
H 0.96 1.86 1.05
H 1.75 2.07 -1.75
H 0.05 0.09 2.62
H -1.36 -2.69 0.53
H -1.51 -1.92 3.20
C 0.71 0.69 -3.00
H 2.42 0.73 2.72
C 0.03 -0.53 -0.18
C 2.04 0.18 1.86
F -2.29 -0.11 2.29
C 0.26 -1.40 1.07

Structure: C#C[C@H]1[C@H](F)[C@H](O)[C@@H]2CCC[C@H](CCO)[C@H]12